Reaction thermochemistry (calculated, isolated molecules, 298.15 K, ±0.8 kcal/mol)

{"reaction": "CSc1csc(O)n1 + O[N+](=O)[O-] = CSc1nc(O)sc1[N+](=O)[O-] + O", "delta_h_kcal_per_mol": -27.3, "gibbs_energy_of_reaction_kcal_per_mol": -25.2, "log10_k": 18.5}
{"reaction": "CSc1csc(O)n1 + OO = CS(=O)c1csc(O)n1 + O", "delta_h_kcal_per_mol": -50.3, "gibbs_energy_of_reaction_kcal_per_mol": -48.6, "log10_k": 35.6}
{"reaction": "CSc1csc(O)n1 + ClCl = Oc1nc(SCCl)cs1 + Cl", "delta_h_kcal_per_mol": -27.2, "gibbs_energy_of_reaction_kcal_per_mol": -26.2, "log10_k": 19.2}
{"reaction": "CSc1csc(O)n1 + ClCl = CSc1nc(O)sc1Cl + Cl", "delta_h_kcal_per_mol": -24.3, "gibbs_energy_of_reaction_kcal_per_mol": -23.8, "log10_k": 17.4}
{"reaction": "NC(CB(O)O)[N+](=O)[O-] + ClCl = NC(Cl)(CB(O)O)[N+](=O)[O-] + Cl", "delta_h_kcal_per_mol": -26.0, "gibbs_energy_of_reaction_kcal_per_mol": -25.1, "log10_k": 18.4}
{"reaction": "NC(CB(O)O)[N+](=O)[O-] + C = CB(O)O + CC(N)[N+](=O)[O-]", "delta_h_kcal_per_mol": 4.5, "gibbs_energy_of_reaction_kcal_per_mol": 1.1, "log10_k": -0.8}
{"reaction": "NC(CB(O)O)[N+](=O)[O-] + C = CCB(O)O + NC[N+](=O)[O-]", "delta_h_kcal_per_mol": 13.1, "gibbs_energy_of_reaction_kcal_per_mol": 9.8, "log10_k": -7.2}
{"reaction": "NC(CB(O)O)[N+](=O)[O-] + 3 [H][H] = NC(N)CB(O)O + 2 O", "delta_h_kcal_per_mol": -102.6, "gibbs_energy_of_reaction_kcal_per_mol": -99.0, "log10_k": 72.6}
{"reaction": "CC(C)CC(=O)c1cccc(C(=O)O)c1 = CC(C)CC(=O)c1ccccc1 + O=C=O", "delta_h_kcal_per_mol": -4.0, "gibbs_energy_of_reaction_kcal_per_mol": -14.8, "log10_k": 10.9}
{"reaction": "CC(C)CC(=O)c1cccc(C(=O)O)c1 + ClCl = CC(C)C(Cl)C(=O)c1cccc(C(=O)O)c1 + Cl", "delta_h_kcal_per_mol": -27.1, "gibbs_energy_of_reaction_kcal_per_mol": -26.2, "log10_k": 19.2}
{"reaction": "CC(C)CC(=O)c1cccc(C(=O)O)c1 + ClCl = CC(C)CC(=O)c1cc(C(=O)O)ccc1Cl + Cl", "delta_h_kcal_per_mol": -24.9, "gibbs_energy_of_reaction_kcal_per_mol": -24.2, "log10_k": 17.7}
{"reaction": "CC(C)CC(=O)c1cccc(C(=O)O)c1 + ClCl = CC(C)CC(=O)c1cccc(C(=O)O)c1Cl + Cl", "delta_h_kcal_per_mol": -19.2, "gibbs_energy_of_reaction_kcal_per_mol": -18.5, "log10_k": 13.6}
{"reaction": "CS(=O)(=O)C1CNC(COc2nc(N)no2)C1 + C = CC1CC(S(C)(=O)=O)CN1 + COc1nc(N)no1", "delta_h_kcal_per_mol": 5.1, "gibbs_energy_of_reaction_kcal_per_mol": 2.1, "log10_k": -1.5}
{"reaction": "CS(=O)(=O)C1CNC(COc2nc(N)no2)C1 + ClCl = CS(=O)(=O)C1CC(COc2nc(N)no2)NC1Cl + Cl", "delta_h_kcal_per_mol": -33.7, "gibbs_energy_of_reaction_kcal_per_mol": -32.7, "log10_k": 24.0}
{"reaction": "CS(=O)(=O)C1CNC(COc2nc(N)no2)C1 + ClCl = CS(=O)(=O)C1CNC(COc2nc(N)no2)C1Cl + Cl", "delta_h_kcal_per_mol": -27.2, "gibbs_energy_of_reaction_kcal_per_mol": -26.3, "log10_k": 19.3}
{"reaction": "O=CC1CC(c2ccccc2)C(=O)O1 + O[N+](=O)[O-] = O=CC1CC(c2ccc([N+](=O)[O-])cc2)C(=O)O1 + O", "delta_h_kcal_per_mol": -29.9, "gibbs_energy_of_reaction_kcal_per_mol": -28.3, "log10_k": 20.8}
{"reaction": "O=CC1CC(c2ccccc2)C(=O)O1 + O = O=C1OC(C(O)O)CC1c1ccccc1", "delta_h_kcal_per_mol": -11.5, "gibbs_energy_of_reaction_kcal_per_mol": 0.6, "log10_k": -0.5}
{"reaction": "O=CC1CC(c2ccccc2)C(=O)O1 + C#N = N#CC(O)C1CC(c2ccccc2)C(=O)O1", "delta_h_kcal_per_mol": -16.0, "gibbs_energy_of_reaction_kcal_per_mol": -4.2, "log10_k": 3.1}
{"reaction": "O=CC1CC(c2ccccc2)C(=O)O1 + C = C=O + CC1CC(c2ccccc2)C(=O)O1", "delta_h_kcal_per_mol": 5.9, "gibbs_energy_of_reaction_kcal_per_mol": 5.0, "log10_k": -3.6}
{"reaction": "CCNS(=O)(=O)c1cccc(C(C)=O)c1 + ClCl = CCNS(=O)(=O)c1cccc(C(C)=O)c1Cl + Cl", "delta_h_kcal_per_mol": -22.1, "gibbs_energy_of_reaction_kcal_per_mol": -21.3, "log10_k": 15.6}
{"reaction": "CCNS(=O)(=O)c1cccc(C(C)=O)c1 + O[N+](=O)[O-] = CCNS(=O)(=O)c1ccc([N+](=O)[O-])c(C(C)=O)c1 + O", "delta_h_kcal_per_mol": -22.7, "gibbs_energy_of_reaction_kcal_per_mol": -21.4, "log10_k": 15.7}
{"reaction": "CCNS(=O)(=O)c1cccc(C(C)=O)c1 + CO = CCNS(=O)(=O)c1cccc(C(C)(O)OC)c1", "delta_h_kcal_per_mol": -7.7, "gibbs_energy_of_reaction_kcal_per_mol": 5.7, "log10_k": -4.2}
{"reaction": "CCNS(=O)(=O)c1cccc(C(C)=O)c1 + ClCl = CC(=O)c1cccc(S(=O)(=O)NC(C)Cl)c1 + Cl", "delta_h_kcal_per_mol": -32.1, "gibbs_energy_of_reaction_kcal_per_mol": -30.9, "log10_k": 22.6}